Computed forces (eV/Å, ±0.009) and positions (Å), a distorted molecule. Atoms in the order of the SMILES, hydrogens last

# C=C[C@@H](Cl)CC[C@@H]1CO1

Energy above the relaxed shape: 3.152 eV

20
forces, positions
C -5.489 -7.745 5.420 2.118 3.046 -0.307
C 5.618 -1.681 1.494 0.762 2.594 -0.232
C 3.406 3.684 2.777 0.347 1.341 0.543
Cl 0.171 -0.530 -0.354 -0.783 2.058 1.849
C -3.290 2.170 -0.632 -0.285 0.281 -0.198
C -0.426 -2.185 -4.827 -0.643 -0.852 0.687
C -5.286 4.635 3.146 -1.145 -1.989 -0.318
C -3.349 -1.293 -1.067 -0.899 -3.379 0.049
O 5.293 -3.124 -4.097 -0.248 -2.623 -0.941
H 1.844 6.228 -5.004 2.251 3.745 -0.908
H -0.438 0.544 -0.397 2.900 2.528 0.268
H -1.981 1.512 -1.671 0.036 2.964 -0.836
H -2.149 -0.025 -1.278 1.316 1.068 1.175
H 1.504 -0.845 -1.860 0.407 -0.010 -0.901
H 1.777 -1.686 1.415 -1.194 0.823 -0.801
H 0.419 -0.387 0.947 0.259 -1.219 1.112
H -1.827 0.622 2.384 -1.438 -0.620 1.272
H 1.907 -0.102 2.283 -2.109 -1.769 -1.045
H 2.697 0.444 1.103 -1.833 -3.993 -0.359
H -0.401 -0.235 0.215 -0.248 -3.649 0.862